**Heats of reaction (computed, isolated molecules, 298.15 K, ±3 kJ/mol)**

reaction,ΔH (kJ/mol),Gibbs energy of reaction (kJ/mol)
CC1CCCC(C(C)C)O1 + C (methane) → CC (ethane) + CCC1CCCC(C)O1,15,10
CC1CCCC(C(C)C)O1 + ClCl (chlorine) → CC1CCCC(Cl)(C(C)C)O1 + Cl (hydrogen chloride),-149,-144
CC1CCCC(C(C)C)O1 + ClCl (chlorine) → CC(C)C1CCCC(C)(Cl)O1 + Cl (hydrogen chloride),-150,-146
CC1CCCC(C(N)=O)O1 + ClCl (chlorine) → CC1(Cl)CCCC(C(N)=O)O1 + Cl (hydrogen chloride),-145,-141
CC1CCCC(C(N)=O)O1 + C (methane) → CC1CCCC(C)O1 + NC=O (formamide),37,27
CC1CCCC(C(N)=O)O1 + O (water) → CC1CCCC(C(=O)O)O1 + N (ammonia),16,17
CC1CCCC(C(N)=O)O1 + ClCl (chlorine) → NC(=O)C1CCCC(CCl)O1 + Cl (hydrogen chloride),-114,-112